A distorted molecule, calculated forces (eV/Å, ±0.009) and positions (Å). Atoms in the order of the SMILES, hydrogens last

O=C1NC(=O)[C@H](c2ccccc2)[C@H]1Br:

Energy above the relaxed shape: 1.57 eV

22
forces, positions
O -1.27 0.58 1.56 0.77 -0.88 -3.83
C 1.73 -1.41 -2.24 0.07 -0.52 -2.88
N 0.51 -1.64 1.95 -0.63 0.63 -2.79
C -4.59 3.75 1.19 -1.16 0.82 -1.56
O 2.97 -2.72 -0.72 -1.96 1.77 -1.29
C -4.29 0.51 1.61 -0.86 -0.36 -0.70
C 1.69 -1.41 1.86 -0.27 0.04 0.59
C -1.13 0.97 -1.83 -0.41 -0.77 1.79
C -0.67 -1.55 -0.97 0.23 -0.42 2.96
C 0.30 -1.11 4.89 1.17 0.61 2.92
C -0.86 0.30 -3.21 1.39 1.33 1.83
C 0.86 1.30 1.39 0.69 1.02 0.62
C 6.08 -2.85 0.97 -0.20 -1.25 -1.60
Br -0.51 -0.39 -0.10 -0.94 -2.97 -1.93
H -0.22 2.71 -2.88 -0.67 1.26 -3.48
H 1.03 0.68 -0.33 -1.89 -0.80 -0.46
H 0.32 0.09 0.33 -1.15 -1.57 1.72
H 0.49 0.73 -0.02 0.01 -1.08 3.81
H -0.35 0.22 -1.53 1.67 0.78 3.92
H 0.71 0.63 -0.02 2.05 2.16 1.84
H -0.16 -0.11 -0.36 0.90 1.68 -0.21
H -2.64 0.72 -1.54 0.90 -1.53 -1.10